# Calculated bonds broken and formed (isolated molecules, 298.15 K, bond dissociation enthalpies in kJ/mol, machine-learned potential, ±2 kJ/mol)

CCC=C(O)CC=O + water (O) → hydrogen peroxide (OO) + CCC=CCC=O
Broken: O-C in CCC=C(O)CC=O 461, O-H in water (O) 496
Formed: O-O in hydrogen peroxide (OO) 210, C-H in CCC=CCC=O 456
ΔH = 957 - 666 = 291 kJ/mol